## Enthalpies of isomers, calculated (gas phase, 298.15 K)

### C8H7NO2 (±0.9 kJ/mol)

isomer,relative enthalpy (kJ/mol)
C#CC/C(O)=C/C(=O)CC#N,0
C#CC/C(O)=C\C(=O)CC#N,34

### C7H13FN2O (±2 kJ/mol)

isomer,relative enthalpy (kJ/mol)
NC(=O)C[C@H]1NCCC[C@@H]1F,0
CC(=O)[C@]1(C)NCC[C@@H](F)N1,70
CC(=O)N(C)[C@H]1CNC[C@@H]1F,84
C=C(C)[C@H](N)C(=O)NCCF,84
N[C@H](C(=O)NCCF)C1CC1,119
F[C@H]1COC[C@H]2NCNC[C@H]12,135
CN(C)N1CC[C@H](F)CC1=O,146
CN(C)[C@H]1CCN(F)C(=O)C1,286

### C5H10O3S (±1.7 kJ/mol)

isomer,relative enthalpy (kJ/mol)
CS[C@H](O)CC(=O)CO,0
C/C(=C/S(C)(=O)=O)CO,65

### C7H12O2S (±0.8 kJ/mol)

isomer,relative enthalpy (kJ/mol)
C=C(C)C/C=C/S(C)(=O)=O,0
C=C(C)C/C=C\S(C)(=O)=O,9

### C8H8BrClO (±2 kJ/mol)

isomer,relative enthalpy (kJ/mol)
OC[C@H](Br)c1ccc(Cl)cc1,0
Clc1ccc(COCBr)cc1,37
Cl[C@H](Br)COc1ccccc1,49

### C16H24N4O2S2 (±1.4 kJ/mol)

isomer,relative enthalpy (kJ/mol)
Cc1ccsc1CO[C@]1(N(C)c2ncsn2)CCNC[C@H]1CCO,0
Cc1ccsc1CO[C@]1(N(C)c2ncsn2)CCNC[C@@H]1CCO,8